## Conformers (calculated, gas phase, atoms numbered as in the SMILES, hydrogens last, ±0.004 eV)

### OC[C@H]1CCC[C@H](Cc2ccccc2)N1

conformer: shape, relative energy (eV)
1: H16-O1-C2-C3 166°; O1-C2-C3-C4 176°; C6-C7-C8-C9 173°; C7-C8-C9-C10 -86°; C2 on C3 equatorial; C8 on C7 axial, 0.000
2: H16-O1-C2-C3 -38°; O1-C2-C3-C4 -64°; C6-C7-C8-C9 62°; C7-C8-C9-C10 73°; C2 on C3 equatorial; C8 on C7 axial; hydrogen bond O1-H···N15 2.22 Å, 0.006
3: H16-O1-C2-C3 179°; O1-C2-C3-C4 -178°; C6-C7-C8-C9 65°; C7-C8-C9-C10 -102°; C2 on C3 axial; C8 on C7 equatorial, 0.047
4: H16-O1-C2-C3 92°; O1-C2-C3-C4 -177°; C6-C7-C8-C9 64°; C7-C8-C9-C10 -105°; C2 on C3 equatorial; C8 on C7 axial, 0.064
5: H16-O1-C2-C3 79°; O1-C2-C3-C4 -178°; C6-C7-C8-C9 64°; C7-C8-C9-C10 -103°; C2 on C3 axial; C8 on C7 equatorial, 0.089

### OC[C@H]1CCC[C@@H](S)N1

1: H10-O1-C2-C3 39°; O1-C2-C3-C4 -178°; C6-C7-S8-H21 179°; C2 on C3 axial; S8 on C7 axial; hydrogen bond O1-H···N9 2.19 Å, 0.000
2: H10-O1-C2-C3 42°; O1-C2-C3-C4 -179°; C6-C7-S8-H21 -50°; C2 on C3 axial; S8 on C7 axial; hydrogen bond O1-H···N9 2.23 Å, 0.034
3: H10-O1-C2-C3 42°; O1-C2-C3-C4 177°; C6-C7-S8-H21 177°; hydrogen bond O1-H···N9 2.27 Å, 0.040
4: H10-O1-C2-C3 -65°; O1-C2-C3-C4 -47°; C6-C7-S8-H21 177°; C2 on C3 axial; S8 on C7 axial, 0.064
5: H10-O1-C2-C3 173°; O1-C2-C3-C4 177°; C6-C7-S8-H21 71°, 0.096